Computed bonds broken and formed (gas phase, 298.15 K, bond dissociation enthalpies in kcal/mol, machine-learned potential, ±0.5 kcal/mol):

O=C(CCl)c1ccccc1 + ClCl (chlorine) → ClCCl (dichloromethane) + O=C(Cl)c1ccccc1: ΔH -25.7 kcal/mol
  broken: C-C in O=C(CCl)c1ccccc1 79.3, Cl-Cl in ClCl (chlorine) 57.8
  formed: C-Cl in ClCCl (dichloromethane) 78.8, C-Cl in O=C(Cl)c1ccccc1 84.0